**Geometry (computed, gas phase, Å, at the energy minimum)**

42
C13H22N4O2S
N -3.7934 0.1736 1.8643
C -3.0315 0.2501 0.7136
H 0.8253 0.0585 1.4423
H -0.9316 2.9855 -0.1397
C -1.7840 0.7561 0.9669
O 0.8577 2.7108 0.7695
N -1.7869 0.9903 2.3545
H 0.3411 2.3650 -1.1875
C -0.0925 2.2923 -0.1860
C 1.2731 -0.4018 -1.9360
H 0.8154 0.5373 -2.2431
C -0.6152 0.8599 0.0362
C 3.2905 -2.1821 -2.3652
H -1.0224 0.5400 -0.9284
H -0.0502 -1.1350 0.5124
N 2.6086 0.7900 -0.2699
H 0.5393 -1.1986 -2.0729
H 2.5603 -2.9770 -2.5299
H -3.2804 0.7203 3.8555
H 4.3754 -1.2803 -0.7499
H 4.0074 -2.9793 -0.5110
H 3.2331 0.8535 -1.0682
C 0.4595 -0.1718 0.4379
H 1.6717 2.2490 0.4986
H 4.1849 -2.4238 -2.9370
H -5.2554 -1.1871 0.1768
C -3.0221 0.6158 2.8171
H 0.0636 1.9261 2.5850
H -5.2126 -0.8229 -1.5516
C 2.3577 -1.6811 -0.0742
N -3.5315 -0.2282 -0.4956
C 3.5999 -2.0372 -0.8835
O -0.9115 1.6526 4.3538
S 2.6506 -0.6498 -3.0783
H -3.1958 0.3090 -1.2786
H 1.6211 -2.4818 -0.1876
H 2.6065 -1.6368 0.9900
H -5.5516 0.4608 -0.3675
C -0.7942 1.5632 3.1582
C -4.9709 -0.4444 -0.5616
H 3.1982 0.6085 0.5357
C 1.6928 -0.3492 -0.4653

Structure: CNc1ncn(C=O)c1[C@@H](CO)C[C@@]1(N)CCCSC1

39
C14H18F2N2OS2
O -0.0501 2.3549 -0.4264
C -1.6270 -2.5056 -1.3046
C -1.7495 3.1941 0.9464
H 2.5460 1.3498 -2.1903
H -0.4251 -1.4774 0.9671
C 1.5162 1.6818 -2.0581
H -3.1017 4.0161 2.3920
H -0.5848 -0.1207 -0.9720
H -2.4635 2.9920 0.1625
H -0.3899 1.1367 -2.9380
H -0.6234 -3.3797 2.5278
S -0.5168 -1.8526 -2.5745
C -1.0509 3.9557 3.0781
C -2.0837 3.7467 2.1522
C 0.5368 0.6525 -2.6345
C 1.3174 1.9357 -0.5795
H 0.9784 0.2176 -3.5340
C 0.0274 -2.4300 0.6716
F 0.9155 -4.3479 1.7279
H 2.1764 -2.1978 0.6447
C 1.3479 -2.1691 -0.0648
S 1.7127 0.4744 0.4185
N 0.2123 3.6494 2.8422
C 1.4237 -0.8421 -0.8171
N 0.5453 3.1051 1.6625
C -0.9706 -3.2495 -0.1513
H -2.2999 -3.1775 -1.8369
H 2.2929 -0.8905 -1.4773
H -0.4635 -4.1377 -0.5310
H -1.2444 4.3882 4.0492
F 1.1065 -2.4417 2.7766
H -1.7742 -3.5989 0.5059
H 1.4102 2.6265 -2.5922
C -0.3919 2.8909 0.7606
C 0.2867 -3.1614 1.9686
H -2.2260 -1.6713 -0.9335
C 0.1990 -0.4677 -1.6481
H 1.9667 2.7245 -0.2107
H 1.5187 -2.9736 -0.7797

Structure: FC(F)[C@@H]1CCS[C@@H]2CC[C@@H](Oc3cccnn3)S[C@H]2C1

39
C14H18F2N2OS2
H -1.2548 -2.7602 -0.7187
C 0.4137 1.4463 0.1893
C -1.9357 1.1040 -1.2681
C 2.3780 0.2857 2.4729
H 2.8896 0.4290 0.3923
H -2.4882 1.9720 2.0377
N -1.6592 -0.6301 -3.2908
C -1.6232 -1.1148 -2.0661
C -2.6462 1.7363 -0.0898
H -0.5496 3.1437 1.0369
H -0.6799 -4.2787 -2.6655
H -3.6526 1.3185 -0.0322
S 0.0985 1.8465 2.9475
H 0.0768 -0.4883 1.1209
H -2.7369 2.8040 -0.2925
C 0.7965 -0.0199 0.4490
C -1.2783 -2.4360 -1.7484
H 3.6838 -1.7447 1.3147
O -1.9428 -0.3095 -1.0305
S -0.2588 1.7386 -1.4815
H 0.7618 -0.5640 -0.4927
H 2.2602 1.9850 3.7760
C -1.9218 1.5049 1.2300
H 1.8468 -0.4099 3.1249
F 1.8356 -2.4379 1.5302
H -1.8854 0.4373 1.4498
C -1.0273 -2.6882 -4.0899
H -2.4372 1.3230 -2.2078
N -1.3606 -1.4305 -4.3237
F 2.7255 -1.9713 -0.4085
C 2.6900 -1.5856 0.8958
H -0.7959 -3.2714 -4.9695
H 3.4401 0.2226 2.7303
C -0.9681 -3.2474 -2.8061
C 1.8940 1.6969 2.7909
H 1.3279 2.0424 0.1456
C 2.2096 -0.1569 1.0208
C -0.5037 2.0721 1.2391
H 2.2776 2.4368 2.0877

Structure: FC(F)[C@@H]1CCS[C@@H]2CC[C@H](Oc3cccnn3)S[C@@H]2C1

39
C14H18F2N2OS2
H -2.9402 1.4742 3.3916
H -0.4925 -2.3204 -5.3705
C -1.9913 1.5449 2.8621
C -3.4171 1.1133 0.8758
C 2.0108 0.2720 -0.9186
H 0.3688 2.1271 1.8233
C -2.1141 0.7668 1.5540
H -0.1089 1.8337 3.9513
F -3.5521 0.3943 -0.2741
N 2.3832 -1.2276 -3.0895
H -1.8357 2.6040 2.6380
C 0.0293 -1.2457 -3.5928
H 0.4051 -1.4616 0.6026
C 1.6325 -2.3289 -4.9610
H -3.5100 2.1696 0.6163
H -2.1654 -0.2974 1.7840
C -0.9756 1.0351 0.5578
C -0.8623 1.0607 3.8061
C 1.3231 -1.1231 1.0871
N 2.6359 -1.9607 -4.1864
H 1.9576 0.4603 2.3824
H -0.9613 -0.9286 -3.3038
C 1.0215 0.0956 1.9538
C 0.2931 -1.9950 -4.7049
S -0.0256 -0.4695 3.3375
F -4.4774 0.7851 1.6628
H -1.2705 0.8399 4.7909
O 0.8847 -0.1369 -1.7226
S 1.5992 1.8153 -0.0993
H 2.8440 0.5093 -1.5776
C 2.3977 -0.8344 0.0462
H 1.9107 -2.9173 -5.8235
H 2.6122 -1.7289 -0.5390
C 1.1411 -0.8847 -2.8127
C 0.4100 1.2548 1.1673
H 3.3245 -0.5352 0.5388
H -1.2066 1.9447 -0.0042
H -0.9369 0.2350 -0.1772
H 1.6586 -1.9400 1.7282

Structure: FC(F)[C@@H]1CCS[C@H]2CC[C@@H](Oc3cccnn3)S[C@H]2C1

48
C18H28O2
H -1.8078 0.9557 -0.0044
H -1.0282 2.1539 3.2323
C -2.7253 -1.5554 -0.1869
H -1.7631 -1.8909 1.9796
H -2.6999 -3.2201 -2.2463
H 0.5425 -1.7936 3.0188
H 0.4510 2.5777 -0.3204
C 2.4424 -0.8678 0.3944
H -3.4453 -2.2787 0.2093
C -2.1855 -0.8843 2.0215
H -2.6218 -0.1775 -1.8426
C -1.1410 0.0814 2.5813
C 2.0165 -1.6071 1.4881
H 3.3236 -1.2002 -0.1281
O -1.3375 1.6925 -0.4237
C 1.2672 1.1854 -2.3518
C 2.9147 2.3973 -0.8231
H 2.5683 -2.4835 1.7989
C 3.4921 0.2881 -1.9050
H -0.6195 -1.5567 -0.7081
C 2.3270 1.0404 -1.2469
C -1.4558 -2.2565 -0.7130
C -2.1466 -2.2948 -2.0972
H -2.1980 1.8925 1.9292
H 4.3528 0.1971 -1.2429
H 0.9925 0.1949 -2.7202
C -1.7580 1.4576 2.8232
H -0.3656 2.5163 1.2094
C 0.8839 -1.2146 2.1691
C -3.0668 -1.1465 -1.6204
H 2.2002 3.0638 -0.3498
H 3.7310 2.2384 -0.1174
H 1.6943 1.7440 -3.1866
H -0.9060 -0.3156 3.5734
C 0.1578 -0.0825 1.7844
H 3.8114 0.8522 -2.7815
H 3.3191 2.9091 -1.6980
H -3.0661 -0.9014 2.6716
H -1.1522 -3.1957 -0.2563
C -0.1504 1.9406 0.3099
O -2.5817 -0.4807 0.7179
H -1.5262 -2.1056 -2.9683
H 0.3514 1.6759 -2.0411
C 1.7693 0.2800 -0.0274
C 0.6112 0.6879 0.6919
H -2.5564 1.3453 3.5578
H -4.1126 -1.1511 -1.9162
H 3.1974 -0.7068 -2.2385

Structure: C[C@@H](COC1CCC1)c1cccc(C(C)(C)C)c1CO

35
C13H18O2S2
S -0.0003 -1.8594 2.6139
H -0.9381 -0.9917 -1.5491
H 0.1824 -4.9258 0.1240
C 1.7418 1.6770 -2.4930
C -3.5589 -0.0351 -1.9863
H -4.3163 0.5647 -2.4845
C 0.0701 -3.1556 1.5443
C -1.0536 -0.1472 -0.8678
C 0.1223 -4.0958 0.7835
O 0.8001 1.1365 2.9369
H -0.7447 1.5902 1.6462
H -3.2547 -0.8458 -2.6450
H 0.9227 2.3514 -2.7490
H -1.1427 0.6077 3.0625
C 1.8093 1.4683 1.9955
S -2.1635 1.0477 -1.6381
H -2.3235 -0.0837 0.9213
O 1.3542 -0.6748 -2.4900
H 2.3541 1.4826 -3.3678
C 2.1683 0.2688 1.1360
H 2.6661 1.8032 2.5750
C 0.3329 0.4901 -0.6893
H -3.9758 -0.4396 -1.0664
H 1.1834 -1.3102 0.0449
C -1.4819 -0.6562 0.5267
C -0.3939 0.7711 2.2877
H 2.3326 2.1701 -1.7192
H -1.7805 -1.7012 0.4733
C 1.1680 0.3966 -1.9567
C 0.9397 -0.3285 0.4597
H 2.6192 -0.4906 1.7758
H 0.2270 1.5389 -0.4008
H 2.9158 0.5518 0.3910
H 1.4647 2.3095 1.3799
C -0.2461 -0.4852 1.4246

Structure: C#CS[C@@]12COCC[C@@H]1[C@@H](C(C)=O)[C@H](SC)C2